# Bond dissociation enthalpy by substituent (calculated, gas phase, 298.15 K, ±2 kJ/mol)

substituent: molecule | product | bond dissociation enthalpy (kJ/mol)
methylsulfinyl: C#CCCOC(=S)CS(C)=O | C#CCCO[C]=S + [CH2]S(C)=O | 369.8
H: C#CCCOC(C)=S | C#CCCO[C]=S + [CH3] | 378.5
isopropenyl: C#CCCOC(=S)CC(=C)C | C#CCCO[C]=S + [CH2]C(=C)C | 319.1
acetamido: C#CCCOC(=S)CNC(C)=O | C#CCCO[C]=S + [CH2]NC(C)=O | 349.0
isopropyl: C#CCCOC(=S)CC(C)C | C#CCCO[C]=S + [CH2]C(C)C | 378.6
4-methoxyphenyl: C#CCCOC(=S)Cc1ccc(OC)cc1 | C#CCCO[C]=S + [CH2]c1ccc(OC)cc1 | 324.7
4-cyanophenyl: C#CCCOC(=S)Cc1ccc(C#N)cc1 | C#CCCO[C]=S + [CH2]c1ccc(C#N)cc1 | 322.7

fluoro: O=C(NCBr)c1cccc(F)c1 | [NH]C(=O)c1cccc(F)c1 + [CH2]Br | 394.3
ethyl: CCc1cccc(C(=O)NCBr)c1 | CCc1cccc(C([NH])=O)c1 + [CH2]Br | 394.5
isopropyl: CC(C)c1cccc(C(=O)NCBr)c1 | CC(C)c1cccc(C([NH])=O)c1 + [CH2]Br | 395.7
aminomethyl: NCc1cccc(C(=O)NCBr)c1 | [NH]C(=O)c1cccc(CN)c1 + [CH2]Br | 396.2
methoxy: COc1cccc(C(=O)NCBr)c1 | COc1cccc(C([NH])=O)c1 + [CH2]Br | 395.0
methylsulfonyl: CS(=O)(=O)c1cccc(C(=O)NCBr)c1 | CS(=O)(=O)c1cccc(C([NH])=O)c1 + [CH2]Br | 397.2
hydroxymethyl: O=C(NCBr)c1cccc(CO)c1 | [NH]C(=O)c1cccc(CO)c1 + [CH2]Br | 394.7
phenyl: O=C(NCBr)c1cccc(-c2ccccc2)c1 | [NH]C(=O)c1cccc(-c2ccccc2)c1 + [CH2]Br | 395.4
vinyl: C=Cc1cccc(C(=O)NCBr)c1 | C=Cc1cccc(C([NH])=O)c1 + [CH2]Br | 394.7
benzyl: O=C(NCBr)c1cccc(Cc2ccccc2)c1 | [NH]C(=O)c1cccc(Cc2ccccc2)c1 + [CH2]Br | 397.3
hydroxy: O=C(NCBr)c1cccc(O)c1 | [NH]C(=O)c1cccc(O)c1 + [CH2]Br | 394.9
dimethylamino: CN(C)c1cccc(C(=O)NCBr)c1 | CN(C)c1cccc(C([NH])=O)c1 + [CH2]Br | 395.5
carbamoyl: NC(=O)c1cccc(C(=O)NCBr)c1 | [NH]C(=O)c1cccc(C(N)=O)c1 + [CH2]Br | 395.7
chloro: O=C(NCBr)c1cccc(Cl)c1 | [NH]C(=O)c1cccc(Cl)c1 + [CH2]Br | 394.2
amino: Nc1cccc(C(=O)NCBr)c1 | [NH]C(=O)c1cccc(N)c1 + [CH2]Br | 395.6
acetoxy: CC(=O)Oc1cccc(C(=O)NCBr)c1 | CC(=O)Oc1cccc(C([NH])=O)c1 + [CH2]Br | 397.1
acetamido: CC(=O)Nc1cccc(C(=O)NCBr)c1 | CC(=O)Nc1cccc(C([NH])=O)c1 + [CH2]Br | 398.0
acetyl: CC(=O)c1cccc(C(=O)NCBr)c1 | CC(=O)c1cccc(C([NH])=O)c1 + [CH2]Br | 396.5
methoxycarbonyl: COC(=O)c1cccc(C(=O)NCBr)c1 | COC(=O)c1cccc(C([NH])=O)c1 + [CH2]Br | 396.2
tert-butyl: CC(C)(C)c1cccc(C(=O)NCBr)c1 | CC(C)(C)c1cccc(C([NH])=O)c1 + [CH2]Br | 395.5
formyl: O=Cc1cccc(C(=O)NCBr)c1 | [NH]C(=O)c1cccc(C=O)c1 + [CH2]Br | 395.4
bromo: O=C(NCBr)c1cccc(Br)c1 | [NH]C(=O)c1cccc(Br)c1 + [CH2]Br | 394.4
carboxy: O=C(O)c1cccc(C(=O)NCBr)c1 | [NH]C(=O)c1cccc(C(=O)O)c1 + [CH2]Br | 397.5
trifluoromethyl: O=C(NCBr)c1cccc(C(F)(F)F)c1 | [NH]C(=O)c1cccc(C(F)(F)F)c1 + [CH2]Br | 394.5
H: O=C(NCBr)c1ccccc1 | [NH]C(=O)c1ccccc1 + [CH2]Br | 394.1
ethynyl: C#Cc1cccc(C(=O)NCBr)c1 | C#Cc1cccc(C([NH])=O)c1 + [CH2]Br | 394.8
cyclopropyl: O=C(NCBr)c1cccc(C2CC2)c1 | [NH]C(=O)c1cccc(C2CC2)c1 + [CH2]Br | 395.3
methyl: Cc1cccc(C(=O)NCBr)c1 | Cc1cccc(C([NH])=O)c1 + [CH2]Br | 394.5
nitro: O=C(NCBr)c1cccc([N+](=O)[O-])c1 | [NH]C(=O)c1cccc([N+](=O)[O-])c1 + [CH2]Br | 395.5
cyano: N#Cc1cccc(C(=O)NCBr)c1 | N#Cc1cccc(C([NH])=O)c1 + [CH2]Br | 394.1
mercapto: O=C(NCBr)c1cccc(S)c1 | [NH]C(=O)c1cccc(S)c1 + [CH2]Br | 394.5
methylthio: CSc1cccc(C(=O)NCBr)c1 | CSc1cccc(C([NH])=O)c1 + [CH2]Br | 394.7

dimethylamino: CN(C)c1ccc2c(S(C)(=O)=O)c[nH]c2c1 | CN(C)c1[c]cc2c(S(C)(=O)=O)c[nH]c2c1 + [H] | 466.0
cyclopropyl: CS(=O)(=O)c1c[nH]c2cc(C3CC3)ccc12 | CS(=O)(=O)c1c[nH]c2cc(C3CC3)[c]cc12 + [H] | 471.0
methylthio: CSc1ccc2c(S(C)(=O)=O)c[nH]c2c1 | CSc1[c]cc2c(S(C)(=O)=O)c[nH]c2c1 + [H] | 470.1
acetoxy: CC(=O)Oc1ccc2c(S(C)(=O)=O)c[nH]c2c1 | CC(=O)Oc1[c]cc2c(S(C)(=O)=O)c[nH]c2c1 + [H] | 481.8
chloro: CS(=O)(=O)c1c[nH]c2cc(Cl)ccc12 | CS(=O)(=O)c1c[nH]c2cc(Cl)[c]cc12 + [H] | 480.9
methylsulfonyl: CS(=O)(=O)c1ccc2c(S(C)(=O)=O)c[nH]c2c1 | CS(=O)(=O)c1[c]cc2c(S(C)(=O)=O)c[nH]c2c1 + [H] | 480.0
isopropyl: CC(C)c1ccc2c(S(C)(=O)=O)c[nH]c2c1 | CC(C)c1[c]cc2c(S(C)(=O)=O)c[nH]c2c1 + [H] | 470.7
cyano: CS(=O)(=O)c1c[nH]c2cc(C#N)ccc12 | CS(=O)(=O)c1c[nH]c2cc(C#N)[c]cc12 + [H] | 481.4
methoxycarbonyl: COC(=O)c1ccc2c(S(C)(=O)=O)c[nH]c2c1 | COC(=O)c1[c]cc2c(S(C)(=O)=O)c[nH]c2c1 + [H] | 477.8
H: CS(=O)(=O)c1c[nH]c2ccccc12 | CS(=O)(=O)c1c[nH]c2cc[c]cc12 + [H] | 474.0
carboxy: CS(=O)(=O)c1c[nH]c2cc(C(=O)O)ccc12 | CS(=O)(=O)c1c[nH]c2cc(C(=O)O)[c]cc12 + [H] | 478.5
aminomethyl: CS(=O)(=O)c1c[nH]c2cc(CN)ccc12 | CS(=O)(=O)c1c[nH]c2cc(CN)[c]cc12 + [H] | 472.9
bromo: CS(=O)(=O)c1c[nH]c2cc(Br)ccc12 | CS(=O)(=O)c1c[nH]c2cc(Br)[c]cc12 + [H] | 479.2
hydroxy: CS(=O)(=O)c1c[nH]c2cc(O)ccc12 | CS(=O)(=O)c1c[nH]c2cc(O)[c]cc12 + [H] | 475.9
nitro: CS(=O)(=O)c1c[nH]c2cc([N+](=O)[O-])ccc12 | CS(=O)(=O)c1c[nH]c2cc([N+](=O)[O-])[c]cc12 + [H] | 485.0
ethyl: CCc1ccc2c(S(C)(=O)=O)c[nH]c2c1 | CCc1[c]cc2c(S(C)(=O)=O)c[nH]c2c1 + [H] | 473.1
tert-butyl: CC(C)(C)c1ccc2c(S(C)(=O)=O)c[nH]c2c1 | CC(C)(C)c1[c]cc2c(S(C)(=O)=O)c[nH]c2c1 + [H] | 467.9
hydroxymethyl: CS(=O)(=O)c1c[nH]c2cc(CO)ccc12 | CS(=O)(=O)c1c[nH]c2cc(CO)[c]cc12 + [H] | 473.7
acetyl: CC(=O)c1ccc2c(S(C)(=O)=O)c[nH]c2c1 | CC(=O)c1[c]cc2c(S(C)(=O)=O)c[nH]c2c1 + [H] | 470.3
carbamoyl: CS(=O)(=O)c1c[nH]c2cc(C(N)=O)ccc12 | CS(=O)(=O)c1c[nH]c2cc(C(N)=O)[c]cc12 + [H] | 465.7
methyl: Cc1ccc2c(S(C)(=O)=O)c[nH]c2c1 | Cc1[c]cc2c(S(C)(=O)=O)c[nH]c2c1 + [H] | 473.2
trifluoromethyl: CS(=O)(=O)c1c[nH]c2cc(C(F)(F)F)ccc12 | CS(=O)(=O)c1c[nH]c2cc(C(F)(F)F)[c]cc12 + [H] | 479.7
fluoro: CS(=O)(=O)c1c[nH]c2cc(F)ccc12 | CS(=O)(=O)c1c[nH]c2cc(F)[c]cc12 + [H] | 484.0
amino: CS(=O)(=O)c1c[nH]c2cc(N)ccc12 | CS(=O)(=O)c1c[nH]c2cc(N)[c]cc12 + [H] | 475.8
mercapto: CS(=O)(=O)c1c[nH]c2cc(S)ccc12 | CS(=O)(=O)c1c[nH]c2cc(S)[c]cc12 + [H] | 474.3
formyl: CS(=O)(=O)c1c[nH]c2cc(C=O)ccc12 | CS(=O)(=O)c1c[nH]c2cc(C=O)[c]cc12 + [H] | 476.8
methoxy: COc1ccc2c(S(C)(=O)=O)c[nH]c2c1 | COc1[c]cc2c(S(C)(=O)=O)c[nH]c2c1 + [H] | 474.2
ethynyl: C#Cc1ccc2c(S(C)(=O)=O)c[nH]c2c1 | C#Cc1[c]cc2c(S(C)(=O)=O)c[nH]c2c1 + [H] | 479.1
acetamido: CC(=O)Nc1ccc2c(S(C)(=O)=O)c[nH]c2c1 | CC(=O)Nc1[c]cc2c(S(C)(=O)=O)c[nH]c2c1 + [H] | 474.6
vinyl: C=Cc1ccc2c(S(C)(=O)=O)c[nH]c2c1 | C=Cc1[c]cc2c(S(C)(=O)=O)c[nH]c2c1 + [H] | 471.3